Calculated heats of reaction (gas phase, 298.15 K, ±0.017 to 0.03 eV)

reaction	type	heat of reaction (eV)	Gibbs energy of reaction (eV)
O=C(S)C(=O)[N+](=O)[O-] + water, O = O=C(O)C(=O)S + O=[NH+][O-]	hydrolysis of the C(=O)-N bond	-0.731	-0.729
O=C(S)C(=O)[N+](=O)[O-] + 3 hydrogen, [H][H] = NC(=O)C(=O)S + 2 water, O	reduction of the nitro group with hydrogen	-6.015	-5.840
O=C([SiH3])C(=O)Cc1ccccc1 + hydroxylamine, NO = O=C(Cc1ccccc1)C([SiH3])=NO + water, O	oxime formation	-0.851	-0.779
O=C([SiH3])C(=O)Cc1ccccc1 + methylamine, CN = CN=C([SiH3])C(=O)Cc1ccccc1 + water, O	imine formation with methylamine	-0.383	-0.305
O=C([SiH3])C(=O)c1ccc(F)cc1 + methylamine, CN = CN=C(C(=O)[SiH3])c1ccc(F)cc1 + water, O	imine formation with methylamine	-0.221	-0.158
O=C([SiH3])C(=O)c1ccc(F)cc1 + hydrogen, [H][H] = O=C([SiH3])C(O)c1ccc(F)cc1	hydrogenation of the C=O bond	-0.804	-0.428
O=CC(=O)B(O)O + methylamine, CN = CN=C(C=O)B(O)O + water, O	imine formation with methylamine	-0.486	-0.431
O=CC(=O)B(O)O + hydrogen cyanide, C#N = N#CC(O)(C=O)B(O)O	addition of hydrogen cyanide to the carbonyl group	-0.726	-0.252
O=CC(=O)C(=O)CCO + methylamine, CN = CN=C(CCO)C(=O)C=O + water, O	imine formation with methylamine	-0.183	-0.108
O=CC(=O)C(=O)CCO + methylamine, CN = CN=CC(=O)C(=O)CCO + water, O	imine formation with methylamine	-0.473	-0.382
O=CC(=O)C(F)(F)F + methanol, CO = COC(O)(C=O)C(F)(F)F	addition of methanol to the carbonyl group	-0.840	-0.266
O=CC(=O)C(F)(F)F + hydrogen peroxide, OO = O=C(O)C(=O)C(F)(F)F + water, O	oxidation of the C(=O)-H group with hydrogen peroxide	-3.723	-3.648
O=CC(=O)C1CC1 + hydroxylamine, NO = O=CC(=NO)C1CC1 + water, O	oxime formation	-0.566	-0.470
O=CC(=O)C1CC1 + hydrogen cyanide, C#N = N#CC(O)C(=O)C1CC1	addition of hydrogen cyanide to the carbonyl group	-0.745	-0.256
O=CC(=O)C1CO1 + methylamine, CN = CN=CC(=O)C1CO1 + water, O	imine formation with methylamine	-0.432	-0.368
O=CC(=O)C1CO1 + hydrogen, [H][H] = O=CC(O)C1CO1	hydrogenation of the C=O bond	-0.998	-0.597
O=CC(=O)Cl + hydroxylamine, NO = O=C(Cl)C=NO + water, O	oxime formation	-0.752	-0.680
O=CC(=O)Cl + methane, C = acetaldehyde, CC=O + O=CCl	exchange of groups with methane	-0.005	-0.088
O=CC(=O)[SiH3] + hydrogen, [H][H] = O=C([SiH3])CO	hydrogenation of the C=O bond	-1.013	-0.635
O=CC(=O)[SiH3] + hydrogen cyanide, C#N = N#CC(O)C(=O)[SiH3]	addition of hydrogen cyanide to the carbonyl group	-0.712	-0.233
O=CC(=O)c1ccc(Cl)cc1 + hydrogen, [H][H] = O=C(CO)c1ccc(Cl)cc1	hydrogenation of the C=O bond	-1.091	-0.688
O=CC(=O)c1ccc(Cl)cc1 + nitric acid, O[N+](=O)[O-] = O=CC(=O)c1ccc(Cl)c([N+](=O)[O-])c1 + water, O	nitration of the aromatic ring with nitric acid	-0.942	-0.873
O=CC(=O)c1ccc(F)cc1 + nitric acid, O[N+](=O)[O-] = O=CC(=O)c1ccc(F)c([N+](=O)[O-])c1 + water, O	nitration of the aromatic ring with nitric acid	-0.930	-0.864
O=CC(=O)c1ccc(F)cc1 + water, O = O=CC(O)(O)c1ccc(F)cc1	hydration of the carbonyl group	-0.322	0.190